**Calculated bond dissociation enthalpies (gas phase, 298.15 K, from a machine-learned potential, ±1.9 kJ/mol)**

CC(C)CCC(=O)O:

| bond | radicals formed | bond dissociation enthalpy (kJ/mol) |
| --- | --- | --- |
| C-C | [CH2]C(C)C + [CH2]C(=O)O | 359.3 |
| C-C | C[CH]C + [CH2]CC(=O)O | 366.2 |
| C-C | [CH3] + C[CH]CCC(=O)O | 368.5 |
| C-C | [CH2]CC(C)C + O=[C]O | 389.3 |
| C-H | CC(C)C[CH]C(=O)O + [H] | 390.3 |
| C-H | C[C](C)CCC(=O)O + [H] | 406.0 |
| C-H | CC(C)[CH]CC(=O)O + [H] | 416.7 |
| C-H | [CH2]C(C)CCC(=O)O + [H] | 425.3 |
| O-H | CC(C)CCC([O])=O + [H] | 457.5 |
| C-O | CC(C)CC[C]=O + [OH] | 457.7 |

CC(CC#N)C(=O)O:

| bond | radicals formed | bond dissociation enthalpy (kJ/mol) |
| --- | --- | --- |
| C-C | C[CH]C(=O)O + [CH2]C#N | 315.3 |
| C-C | [CH3] + N#CC[CH]C(=O)O | 358.4 |
| C-C | C[CH]CC#N + O=[C]O | 383.8 |
| C-H | C[C](CC#N)C(=O)O + [H] | 385.1 |
| C-H | CC([CH]C#N)C(=O)O + [H] | 393.3 |
| C-H | [CH2]C(CC#N)C(=O)O + [H] | 429.8 |
| C-O | CC([C]=O)CC#N + [OH] | 458.9 |
| O-H | CC(CC#N)C([O])=O + [H] | 463.8 |
| C-C | [CH2]C(C)C(=O)O + [C]#N | 507.0 |

CC(CC(=O)O)C(=O)O:

| bond | radicals formed | bond dissociation enthalpy (kJ/mol) |
| --- | --- | --- |
| C-C | C[CH]C(=O)O + [CH2]C(=O)O | 331.1 |
| C-C | [CH3] + O=C(O)[CH]CC(=O)O | 353.6 |
| C-C | C[CH]CC(=O)O + O=[C]O | 384.4 |
| C-H | C[C](CC(=O)O)C(=O)O + [H] | 384.5 |
| C-C | [CH2]C(C)C(=O)O + O=[C]O | 393.9 |
| C-H | CC([CH]C(=O)O)C(=O)O + [H] | 400.8 |
| C-H | [CH2]C(CC(=O)O)C(=O)O + [H] | 434.6 |
| C-O | CC([C]=O)CC(=O)O + [OH] | 460.5 |
| C-O | CC(C[C]=O)C(=O)O + [OH] | 461.0 |
| O-H | CC(CC(=O)O)C([O])=O + [H] | 461.3 |
| O-H | CC(CC([O])=O)C(=O)O + [H] | 462.8 |